**Calculated bond dissociation enthalpies (isolated molecules, 298.15 K, machine-learned potential, ±0.5 kcal/mol)**

**CCC(C)C(=O)N=[N+]=[N-]**

bond  radicals formed                                     bond dissociation enthalpy (kcal/mol)
C-N   CCC(C)[C]=O + [N]=[N+]=[N-]                         78.7
C-C   ethyl radical ([CH2]C) + C[CH]C(=O)N=[N+]=[N-]      80.4
C-C   CC[CH]C(=O)N=[N+]=[N-] + methyl radical ([CH3])     82.0
C-C   C[CH]CC + [N-]=[N+]=N[C]=O                          88.9
C-H   CC[C](C)C(=O)N=[N+]=[N-] + hydrogen atom ([H])      89.1
C-C   methyl radical ([CH3]) + [CH2]C(C)C(=O)N=[N+]=[N-]  90.2
C-H   C[CH]C(C)C(=O)N=[N+]=[N-] + hydrogen atom ([H])     99.2
C-H   [CH2]CC(C)C(=O)N=[N+]=[N-] + hydrogen atom ([H])    101.7
C-H   [CH2]C(CC)C(=O)N=[N+]=[N-] + hydrogen atom ([H])    102.1

**C=Cc1c(CN)cccc1SC**

bond  radicals formed                               bond dissociation enthalpy (kcal/mol)
C-S   C=Cc1c([S])cccc1CN + methyl radical ([CH3])   67.2
C-N   [CH2]c1cccc(SC)c1C=C + amino radical ([NH2])  73.4
C-H   C=Cc1c([CH]N)cccc1SC + hydrogen atom ([H])    80.6
C-S   C=Cc1[c]cccc1CN + C[S]                        83.9
C-C   C=Cc1[c]cccc1SC + [CH2]N                      92.7
C-H   [CH2]Sc1cccc(CN)c1C=C + hydrogen atom ([H])   94.7
C-H   C=[C]c1c(CN)cccc1SC + hydrogen atom ([H])     99.5
N-H   C=Cc1c(C[NH])cccc1SC + hydrogen atom ([H])    100.0
C-H   [CH]=Cc1c(CN)cccc1SC + hydrogen atom ([H])    110.3
C-H   C=Cc1c(CN)[c]ccc1SC + hydrogen atom ([H])     112.2
C-C   vinyl radical ([CH]=C) + CSc1[c]c(CN)ccc1     112.4
C-H   C=Cc1c(CN)c[c]cc1SC + hydrogen atom ([H])     112.7
C-H   C=Cc1c(SC)[c]ccc1CN + hydrogen atom ([H])     113.2

**COC(=O)C1CC(C(C)=O)CCC1=O**

bond  radicals formed                                        bond dissociation enthalpy (kcal/mol)
C-C   COC(=O)C1C[CH]CCC1=O + acetyl radical (C[C]=O)         82.1
C-C   CO[C]=O + CC(=O)C1C[CH]C(=O)CC1                        84.8
C-C   COC(=O)C1CC([C]=O)CCC1=O + methyl radical ([CH3])      85.0
C-O   methyl radical ([CH3]) + CC(=O)C1CCC(=O)C(C([O])=O)C1  89.3
C-H   COC(=O)C1C[C](C(C)=O)CCC1=O + hydrogen atom ([H])      89.6
C-H   COC(=O)C1CC(C(C)=O)C[CH]C1=O + hydrogen atom ([H])     91.5
C-H   COC(=O)[C]1CC(C(C)=O)CCC1=O + hydrogen atom ([H])      92.1
C-H   [CH2]C(=O)C1CCC(=O)C(C(=O)OC)C1 + hydrogen atom ([H])  96.2
C-H   COC(=O)C1CC(C(C)=O)[CH]CC1=O + hydrogen atom ([H])     98.5
C-H   COC(=O)C1[CH]C(C(C)=O)CCC1=O + hydrogen atom ([H])     99.5
C-H   [CH2]OC(=O)C1CC(C(C)=O)CCC1=O + hydrogen atom ([H])    99.7
C-O   methoxy radical (C[O]) + CC(=O)C1CCC(=O)C([C]=O)C1     101.5

**COC(=O)C=C(C)C1CC1**

bond  radicals formed                               bond dissociation enthalpy (kcal/mol)
C-O   methyl radical ([CH3]) + CC(=CC([O])=O)C1CC1  86.7
C-H   [CH2]C(=CC(=O)OC)C1CC1 + hydrogen atom ([H])  87.9
C-H   COC(=O)C=C(C)[C]1CC1 + hydrogen atom ([H])    93.9
C-C   COC(=O)C=[C]C1CC1 + methyl radical ([CH3])    98.3
C-H   [CH2]OC(=O)C=C(C)C1CC1 + hydrogen atom ([H])  98.6
C-O   methoxy radical (C[O]) + CC(=C[C]=O)C1CC1     100.4
C-C   CO[C]=O + [CH]=C(C)C1CC1                      107.1
C-C   C[C]=CC(=O)OC + [CH]1CC1                      108.1
C-H   COC(=O)C=C(C)C1[CH]C1 + hydrogen atom ([H])   108.4
C-H   COC(=O)[C]=C(C)C1CC1 + hydrogen atom ([H])    111.9

**C=CC(OC#N)C(=O)O**

bond  radicals formed                            bond dissociation enthalpy (kcal/mol)
C-O   C=C[CH]C(=O)O + N#C[O]                     42.5
C-C   C=C[CH]OC#N + O=[C]O                       73.0
C-H   C=C[C](OC#N)C(=O)O + hydrogen atom ([H])   81.5
C-C   vinyl radical ([CH]=C) + N#CO[CH]C(=O)O    95.0
C-O   C=CC([O])C(=O)O + [C]#N                    106.7
C-O   C=CC([C]=O)OC#N + hydroxyl radical ([OH])  108.4
C-H   C=[C]C(OC#N)C(=O)O + hydrogen atom ([H])   111.5
O-H   C=CC(OC#N)C([O])=O + hydrogen atom ([H])   111.6
C-H   [CH]=CC(OC#N)C(=O)O + hydrogen atom ([H])  112.4

**CSc1ccc2ccc(S(C)(=O)=O)cc2n1**

bond  radicals formed                                         bond dissociation enthalpy (kcal/mol)
C-S   CSc1ccc2ccc([S](=O)=O)cc2n1 + methyl radical ([CH3])    71.8
C-S   methyl radical ([CH3]) + CS(=O)(=O)c1ccc2ccc([S])nc2c1  76.5
C-S   CSc1ccc2cc[c]cc2n1 + C[S](=O)=O                         82.6
C-S   C[S] + CS(=O)(=O)c1ccc2cc[c]nc2c1                       85.5
C-H   [CH2]Sc1ccc2ccc(S(C)(=O)=O)cc2n1 + hydrogen atom ([H])  94.9
C-H   [CH2]S(=O)(=O)c1ccc2ccc(SC)nc2c1 + hydrogen atom ([H])  104.3
C-H   CSc1c[c]c2ccc(S(C)(=O)=O)cc2n1 + hydrogen atom ([H])    112.9
C-H   CSc1ccc2[c]cc(S(C)(=O)=O)cc2n1 + hydrogen atom ([H])    113.2
C-H   CSc1[c]cc2ccc(S(C)(=O)=O)cc2n1 + hydrogen atom ([H])    113.7
C-H   CSc1ccc2c[c]c(S(C)(=O)=O)cc2n1 + hydrogen atom ([H])    114.9
C-H   CSc1ccc2ccc(S(C)(=O)=O)[c]c2n1 + hydrogen atom ([H])    116.4